**Isomers, computed (isolated molecules, 298.15 K)**

C9H10N2 (±0.9 kJ/mol)

isomer: ΔH relative to the lowest isomer listed (kJ/mol)
- N=C/C=C/c1ccc(N)cc1: 0
- N=C/C=C\c1ccc(N)cc1: 14

C12H19N5O (±1.2 kJ/mol)

- O=C(Nc1cnn[nH]1)[C@@H]1CC[C@H]2CCNC[C@@H]2C1: 0
- O=C(Nc1cnn[nH]1)[C@@H]1CC[C@@H]2CCNC[C@@H]2C1: 8
- O=C(Nc1cnn[nH]1)[C@@H]1CC[C@H]2CCNC[C@H]2C1: 13
- O=C(Nc1cnn[nH]1)[C@@H]1CC[C@@H]2CCNC[C@H]2C1: 25

C16H24Si (±1.1 kJ/mol)

- Cc1ccc([C@@H]2C=CCC[C@H]2[Si](C)(C)C)cc1: 0
- Cc1ccc([C@@H]2C=CCC[C@@H]2[Si](C)(C)C)cc1: 5

C5H5BrO3 (±1.7 kJ/mol)

- O=C(O)CC(=O)/C=C/Br: 0
- CC(=O)CC(=O)C(=O)Br: 13
- COc1cc(Br)oc1O: 152
- C#CCOC(=O)[C@@H](O)Br: 159

C5H12Si (±1.2 kJ/mol)

- C=C(C)CC[SiH3]: 42
- CC/C=C(\C)[SiH3]: 45
- [SiH3]C1CCCC1 (silylcyclopentane): 0
- C[SiH2]C1CCC1: 40
- CCC/C=C/[SiH3]: 46
- C=CCC[SiH2]C: 16

C12H11N5O3S (±4 kJ/mol)

- COc1nnc(C#N)c(Cc2c[nH]cc2SCC(=O)O)n1: 86
- COC(=O)c1cnc2c(O)sc([C@@H](C)n3cnnn3)c2c1: 120
- O=C(Nc1nnc2ncccc2n1)OC(=O)[C@@H]1CCCS1: 0
- CC(=O)[C@@H]1Cc2cnc(S(=O)(=O)Nc3ccnnc3)nc21: 251
- CN(c1ncno1)c1cccc2cncc(S(N)(=O)=O)c12: 118